Computed conformers of Nc1ccc([C@H]2CC[C@H]2B(O)O)cc1 (isolated molecules, atoms numbered as in the SMILES, hydrogens last, ±0.1 kcal/mol)

conformer: shape | energy above the lowest (kcal/mol)
1: H15-N1-C2-C3 -27°; C4-C5-C6-C7 -170°; C8-C9-B10-O11 108°; C9-B10-O11-H25 4°; C9-B10-O12-H26 180° | 0.00
2: H15-N1-C2-C3 156°; C4-C5-C6-C7 154°; C8-C9-B10-O11 116°; C9-B10-O11-H25 -4°; C9-B10-O12-H26 179° | 0.80
3: H15-N1-C2-C3 -27°; C4-C5-C6-C7 155°; C8-C9-B10-O11 -68°; C9-B10-O11-H25 178°; C9-B10-O12-H26 -3° | 0.90
4: H15-N1-C2-C3 -26°; C4-C5-C6-C7 -170°; C8-C9-B10-O11 -64°; C9-B10-O11-H25 1°; C9-B10-O12-H26 1° | 2.18
5: H15-N1-C2-C3 26°; C4-C5-C6-C7 -33°; C8-C9-B10-O11 126°; C9-B10-O11-H25 -8°; C9-B10-O12-H26 1° | 3.17